Conformers of N#CCC(=O)CC(=O)C1CCC1, computed (gas phase, atoms numbered as in the SMILES, hydrogens last, ±0.4 kJ/mol)

conformer: shape | ΔE (kJ/mol)
1: C2-C3-C4-O5 -155°; C3-C4-C6-C7 58°; C4-C6-C7-O8 8°; C6-C7-C9-C10 73° | 0.0
2: C2-C3-C4-O5 -157°; C3-C4-C6-C7 57°; C4-C6-C7-O8 14°; C6-C7-C9-C10 -170° | 3.0
3: C2-C3-C4-O5 -153°; C3-C4-C6-C7 61°; C4-C6-C7-O8 2°; C6-C7-C9-C10 -176° | 3.2
4: C2-C3-C4-O5 156°; C3-C4-C6-C7 -59°; C4-C6-C7-O8 -9°; C6-C7-C9-C10 179° | 5.2